**Heats of reaction (computed, gas phase, 298.15 K, machine-learned potential, ±0.6 kcal/mol)**

| reaction | type | ΔH (kcal/mol) |
| --- | --- | --- |
| CN(CCl)[N+](=O)[O-] + Br -> CN(CBr)[N+](=O)[O-] + Cl | reverse of the exchange of bromine for chlorine | -2.3 |
| CN(CN)[N+](=O)[O-] + Br -> CN(CBr)[N+](=O)[O-] + N | reverse of the exchange of bromine for amino | -2.0 |
| CN(C(Cl)Br)[N+](=O)[O-] + Cl -> CN(CBr)[N+](=O)[O-] + ClCl | reverse of the chlorination of a saturated carbon | 23.0 |
| O=[N+]([O-])N(CCl)CBr + Cl -> CN(CBr)[N+](=O)[O-] + ClCl | reverse of the chlorination of a saturated carbon | 25.1 |
| CN(C)[N+](=O)[O-] + O=C=O -> CN(CC(=O)O)[N+](=O)[O-] | reverse of the loss of carbon dioxide | 7.2 |
| COC(=O)CN(C)[N+](=O)[O-] + O -> CN(CC(=O)O)[N+](=O)[O-] + CO | reverse of the esterification with methanol | 5.4 |
| CC(=O)O + CN(C)[N+](=O)[O-] -> CN(CC(=O)O)[N+](=O)[O-] + C | reverse of the exchange of groups with methane | -1.8 |
| O=C(O)CN(CCl)[N+](=O)[O-] + Cl -> CN(CC(=O)O)[N+](=O)[O-] + ClCl | reverse of the chlorination of a saturated carbon | 27.0 |
| CN(CC1(Cl)CC1)[N+](=O)[O-] + Cl -> CN(CC1CC1)[N+](=O)[O-] + ClCl | reverse of the chlorination of a saturated carbon | 29.2 |
| O=[N+]([O-])N(CCl)CC1CC1 + Cl -> CN(CC1CC1)[N+](=O)[O-] + ClCl | reverse of the chlorination of a saturated carbon | 28.9 |
| CC1CC1 + CN(C)[N+](=O)[O-] -> CN(CC1CC1)[N+](=O)[O-] + C | reverse of the exchange of groups with methane | -5.0 |
| CC(C)CN(C)[N+](=O)[O-] -> CN(CC1CC1)[N+](=O)[O-] + [H][H] | reverse of the opening of the three-membered ring with hydrogen | 37.6 |
| CC1CO1 + CN(C)[N+](=O)[O-] -> CN(CC1CO1)[N+](=O)[O-] + C | reverse of the exchange of groups with methane | -3.2 |
| CN(CC(O)CO)[N+](=O)[O-] -> CN(CC1CO1)[N+](=O)[O-] + O | reverse of the opening of the epoxide with water | 24.9 |
| CN(C(Cl)C1CO1)[N+](=O)[O-] + Cl -> CN(CC1CO1)[N+](=O)[O-] + ClCl | reverse of the chlorination of a saturated carbon | 29.3 |
| CN(CC1OC1Cl)[N+](=O)[O-] + Cl -> CN(CC1CO1)[N+](=O)[O-] + ClCl | reverse of the chlorination of a saturated carbon | 30.4 |